## Calculated geometry (isolated molecules, Å, at the energy minimum)

19
C4H10FNO2S
O 2.3488 -1.4124 -0.0513
H -1.0903 0.9675 0.3380
S 1.4409 -0.5619 0.6453
H -0.1693 -0.9345 -0.9926
H 2.5450 0.4521 -1.6920
C -1.2697 -0.0565 0.6690
O 1.4268 -0.4702 2.0680
H -3.4232 0.1507 0.6213
F 0.7354 1.2891 -1.9561
H -2.7331 -0.4827 -0.8711
H -1.2038 -0.0683 1.7565
N 1.7465 0.9677 0.1190
H -0.3307 -1.9990 0.4142
H 1.3343 1.6863 0.6931
C -0.1941 -0.9640 0.0961
H -2.8633 -1.5179 0.5497
H 2.4100 2.2149 -1.3688
C -2.6533 -0.5024 0.2154
C 1.9430 1.2415 -1.2535

Structure: CCCS(=O)(=O)NCF